## Isomers (computed, gas phase, 298.15 K)

### C11H19Br (±0.2 kcal/mol)

| isomer | relative enthalpy (kcal/mol) |
| --- | --- |
| Br[C@]12CCCCC[C@@H]1CCCC2 | 0.0 |
| Br[C@]12CCCCC[C@H]1CCCC2 | 2.1 |

### C11H19NO3S (±0.7 kcal/mol)

| isomer | relative enthalpy (kcal/mol) |
| --- | --- |
| CSCC(=O)[C@H](C(N)=O)[C@@H]1C[C@H](C(C)C)O1 | 0.0 |
| CS(=O)(=O)[C@H]1C[C@H]2CCCC[C@@H]2[C@@H]1/C=N\O | 28.7 |

### C10H15NO (±0.2 kcal/mol)

| isomer | relative enthalpy (kcal/mol) |
| --- | --- |
| C#C[C@H]1CCC[C@@H](NC(C)=O)C1 | 0.0 |
| C#C[C@H]1CCC[C@H](NC(C)=O)C1 | 0.6 |

### C6H9ClN2O2 (±0.5 kcal/mol)

| isomer | relative enthalpy (kcal/mol) |
| --- | --- |
| CC(=O)N[C@](O)(C#N)CCCl | 0.0 |
| CC(=O)OC[C@](N)(C#N)CCl | 6.3 |
| COC(=O)C[C@](N)(C#N)CCl | 8.8 |

### C18H27N3O (±0.3 kcal/mol)

| isomer | relative enthalpy (kcal/mol) |
| --- | --- |
| C[C@H](C1CCCC1)[C@@H]1NCNC[C@H]1CC(=O)c1ccncc1 | 0.0 |
| C[C@H](C1CCCC1)[C@H]1NCNC[C@@H]1CC(=O)c1ccncc1 | 2.1 |
| C[C@H](C1CCCC1)[C@H]1NCNC[C@H]1CC(=O)c1ccncc1 | 2.6 |
| C[C@H](C1CCCC1)[C@@H]1NCNC[C@@H]1CC(=O)c1ccncc1 | 4.9 |

### C12H15NO2 (±0.2 kcal/mol)

| isomer | relative enthalpy (kcal/mol) |
| --- | --- |
| CN(C)[C@H]1C[C@@H](c2ccccc2)OC1=O | 0.0 |
| CN(C)[C@H]1C[C@H](c2ccccc2)OC1=O | 0.2 |

### C6H13N (±0.17 kcal/mol)

| isomer | relative enthalpy (kcal/mol) |
| --- | --- |
| CC(C)/C=C/CN | 0.0 |
| CC(C)/C=C\CN | 1.8 |

### C15H12FN (±0.7 kcal/mol)

| isomer | relative enthalpy (kcal/mol) |
| --- | --- |
| CCc1cc2ccccc2c2cc(F)cnc12 | 0.0 |
| Fc1ccc2c(Cc3ccccc3)c[nH]c2c1 | 9.0 |
| Fc1c[nH]c2cc(Cc3ccccc3)ccc12 | 15.6 |